Computed bond strengths (gas phase, 298.15 K, some bonds left out, machine-learned potential, ±0.5 kcal/mol)

CCN1C(=O)CC(=O)NC1=O:

| bond | radicals formed | bond dissociation enthalpy (kcal/mol) |
| --- | --- | --- |
| C-C | [CH3] (methyl radical) + [CH2]N1C(=O)CC(=O)NC1=O | 87.7 |
| C-H | CCN1C(=O)[CH]C(=O)NC1=O + [H] (hydrogen atom) | 91.4 |
| C-H | C[CH]N1C(=O)CC(=O)NC1=O + [H] (hydrogen atom) | 100.0 |
| C-H | [CH2]CN1C(=O)CC(=O)NC1=O + [H] (hydrogen atom) | 103.0 |
| C-N | [CH2]C (ethyl radical) + O=C1CC(=O)NC(=O)[N]1 | 106.5 |
| N-H | CCN1C(=O)CC(=O)[N]C1=O + [H] (hydrogen atom) | 119.1 |

NCCOC(=O)O:

| bond | radicals formed | bond dissociation enthalpy (kcal/mol) |
| --- | --- | --- |
| C-C | [CH2]N + [CH2]OC(=O)O | 83.9 |
| C-N | [NH2] (amino radical) + [CH2]COC(=O)O | 87.3 |
| C-H | N[CH]COC(=O)O + [H] (hydrogen atom) | 89.7 |
| C-O | [CH2]CN + [O]C(=O)O | 91.3 |
| C-H | NC[CH]OC(=O)O + [H] (hydrogen atom) | 99.3 |
| N-H | [NH]CCOC(=O)O + [H] (hydrogen atom) | 101.0 |
| C-O | NCC[O] + O=[C]O | 101.9 |
| O-H | NCCOC([O])=O + [H] (hydrogen atom) | 110.1 |
| C-O | NCCO[C]=O + [OH] (hydroxyl radical) | 111.7 |

CC1COC(O)C1:

| bond | radicals formed | bond dissociation enthalpy (kcal/mol) |
| --- | --- | --- |
| C-C | [CH3] (methyl radical) + OC1C[CH]CO1 | 88.0 |
| C-H | CC1[CH]OC(O)C1 + [H] (hydrogen atom) | 94.8 |
| C-H | CC1CO[C](O)C1 + [H] (hydrogen atom) | 95.9 |
| C-H | C[C]1COC(O)C1 + [H] (hydrogen atom) | 96.5 |
| C-O | CC1C[CH]OC1 + [OH] (hydroxyl radical) | 98.7 |
| C-H | CC1[CH]C(O)OC1 + [H] (hydrogen atom) | 100.1 |
| C-H | [CH2]C1COC(O)C1 + [H] (hydrogen atom) | 101.3 |
| O-H | CC1COC([O])C1 + [H] (hydrogen atom) | 105.9 |

CC(=O)OCNC(=O)NCC1CC1:

| bond | radicals formed | bond dissociation enthalpy (kcal/mol) |
| --- | --- | --- |
| C-O | CC([O])=O + [CH2]NC(=O)NCC1CC1 | 87.5 |
| C-N | CC(=O)OCNC([NH])=O + [CH2]C1CC1 | 90.0 |
| C-H | CC(=O)OCNC(=O)N[CH]C1CC1 + [H] (hydrogen atom) | 93.0 |
| C-C | [CH2]NC(=O)NCOC(C)=O + [CH]1CC1 | 93.3 |
| C-C | [CH3] (methyl radical) + O=[C]OCNC(=O)NCC1CC1 | 94.7 |
| C-N | [CH2]OC(C)=O + [NH]C(=O)NCC1CC1 | 94.8 |
| C-N | CC(=O)OCN[C]=O + [NH]CC1CC1 | 95.9 |
| C-N | CC(=O)OC[NH] + O=[C]NCC1CC1 | 97.0 |
| C-H | [CH2]C(=O)OCNC(=O)NCC1CC1 + [H] (hydrogen atom) | 98.5 |
| C-H | CC(=O)O[CH]NC(=O)NCC1CC1 + [H] (hydrogen atom) | 98.6 |
| C-O | C[C]=O (acetyl radical) + [O]CNC(=O)NCC1CC1 | 101.3 |
| N-H | CC(=O)OCNC(=O)[N]CC1CC1 + [H] (hydrogen atom) | 104.5 |
| N-H | CC(=O)OC[N]C(=O)NCC1CC1 + [H] (hydrogen atom) | 105.8 |
| C-H | CC(=O)OCNC(=O)NC[C]1CC1 + [H] (hydrogen atom) | 106.5 |
| C-H | CC(=O)OCNC(=O)NCC1[CH]C1 + [H] (hydrogen atom) | 108.8 |

CCc1c[nH]c2cc(CN)ccc12:

| bond | radicals formed | bond dissociation enthalpy (kcal/mol) |
| --- | --- | --- |
| C-N | [CH2]c1ccc2c(CC)c[nH]c2c1 + [NH2] (amino radical) | 72.4 |
| C-C | [CH3] (methyl radical) + [CH2]c1c[nH]c2cc(CN)ccc12 | 76.7 |
| C-H | CCc1c[nH]c2cc([CH]N)ccc12 + [H] (hydrogen atom) | 80.2 |
| C-H | C[CH]c1c[nH]c2cc(CN)ccc12 + [H] (hydrogen atom) | 86.7 |
| N-H | CCC1=C[N]c2cc(CN)ccc21 + [H] (hydrogen atom) | 89.6 |
| C-C | CCc1c[nH]c2c[c]ccc12 + [CH2]N | 95.4 |
| N-H | CCc1c[nH]c2cc(C[NH])ccc12 + [H] (hydrogen atom) | 100.1 |
| C-H | [CH2]Cc1c[nH]c2cc(CN)ccc12 + [H] (hydrogen atom) | 101.4 |
| C-C | [CH2]C (ethyl radical) + NCc1ccc2[c]c[nH]c2c1 | 109.2 |
| C-H | CCc1c[nH]c2cc(CN)c[c]c12 + [H] (hydrogen atom) | 112.6 |
| C-H | CCc1c[nH]c2cc(CN)[c]cc12 + [H] (hydrogen atom) | 112.7 |
| C-H | CCc1c[nH]c2[c]c(CN)ccc12 + [H] (hydrogen atom) | 113.2 |
| C-H | CCc1[c][nH]c2cc(CN)ccc12 + [H] (hydrogen atom) | 118.9 |

CS(=O)(=O)CNC(=O)C(C#N)CCO:

| bond | radicals formed | bond dissociation enthalpy (kcal/mol) |
| --- | --- | --- |
| C-S | C[S](=O)=O + [CH2]NC(=O)C(C#N)CCO | 66.5 |
| C-S | [CH3] (methyl radical) + N#CC(CCO)C(=O)NC[S](=O)=O | 71.9 |
| C-C | CS(=O)(=O)CN[C]=O + N#C[CH]CCO | 81.2 |
| C-C | CS(=O)(=O)CNC(=O)[CH]C#N + [CH2]CO | 83.1 |
| C-H | CS(=O)(=O)CNC(=O)[C](C#N)CCO + [H] (hydrogen atom) | 90.0 |
| C-C | [CH2]C(C#N)C(=O)NCS(C)(=O)=O + [CH2]O | 90.6 |
| C-H | CS(=O)(=O)CNC(=O)C(C#N)C[CH]O + [H] (hydrogen atom) | 94.2 |
| C-H | CS(=O)(=O)[CH]NC(=O)C(C#N)CCO + [H] (hydrogen atom) | 94.7 |
| C-O | [CH2]CC(C#N)C(=O)NCS(C)(=O)=O + [OH] (hydroxyl radical) | 96.5 |
| C-H | CS(=O)(=O)CNC(=O)C(C#N)[CH]CO + [H] (hydrogen atom) | 99.3 |
| C-N | CS(=O)(=O)C[NH] + N#CC([C]=O)CCO | 101.5 |
| C-N | [CH2]S(C)(=O)=O + N#CC(CCO)C([NH])=O | 102.2 |
| C-H | [CH2]S(=O)(=O)CNC(=O)C(C#N)CCO + [H] (hydrogen atom) | 105.0 |
| O-H | CS(=O)(=O)CNC(=O)C(C#N)CC[O] + [H] (hydrogen atom) | 108.3 |
| N-H | CS(=O)(=O)C[N]C(=O)C(C#N)CCO + [H] (hydrogen atom) | 110.1 |
| C-C | CS(=O)(=O)CNC(=O)[CH]CCO + [C]#N | 111.5 |

ClCSc1nnno1:

| bond | radicals formed | bond dissociation enthalpy (kcal/mol) |
| --- | --- | --- |
| C-S | [CH2]Cl + [S]c1nnno1 | 71.8 |
| C-Cl | [Cl] (chlorine atom) + [CH2]Sc1nnno1 | 75.7 |
| C-H | Cl[CH]Sc1nnno1 + [H] (hydrogen atom) | 95.2 |